**Calculated bond lengths and angles (isolated molecules, atoms numbered as in the SMILES, hydrogens last)**

C=C(/C=C/C(F)F)[C@@H]1CO1:

| bond | length (Å) |
| --- | --- |
| C1=C2 | 1.339 |
| C2-C3 | 1.459 |
| C3=C4 | 1.337 |
| C4-C5 | 1.483 |
| C5-F6 | 1.362 |
| C5-F7 | 1.362 |
| C2-C8 | 1.487 |
| C8-C9 | 1.467 |
| C9-O10 | 1.429 |
| O10-C8 | 1.421 |

| angle | value (degrees) |
| --- | --- |
| C1-C2-C3 | 121.1 |
| C1-C2-C8 | 121.0 |
| C3-C2-C8 | 117.8 |
| C2-C3-C4 | 125.1 |
| C3-C4-C5 | 121.4 |
| C4-C5-F6 | 110.3 |
| C4-C5-F7 | 110.4 |
| F6-C5-F7 | 106.2 |
| C2-C8-C9 | 121.1 |
| C2-C8-O10 | 116.7 |
| C9-C8-O10 | 59.3 |
| C8-C9-O10 | 58.8 |
| C9-O10-C8 | 61.9 |

C=C(/C=C\C(F)F)[C@@H]1CO1:

| bond | length (Å) |
| --- | --- |
| C1=C2 | 1.338 |
| C2-C3 | 1.470 |
| C3=C4 | 1.337 |
| C4-C5 | 1.487 |
| C5-F6 | 1.366 |
| C5-F7 | 1.361 |
| C2-C8 | 1.488 |
| C8-C9 | 1.467 |
| C9-O10 | 1.430 |
| O10-C8 | 1.420 |

| angle | value (degrees) |
| --- | --- |
| C1-C2-C3 | 123.8 |
| C1-C2-C8 | 121.1 |
| C3-C2-C8 | 115.1 |
| C2-C3-C4 | 126.5 |
| C3-C4-C5 | 124.3 |
| C4-C5-F6 | 110.9 |
| C4-C5-F7 | 109.2 |
| F6-C5-F7 | 106.4 |
| C2-C8-C9 | 121.4 |
| C2-C8-O10 | 117.2 |
| C9-C8-O10 | 59.3 |
| C8-C9-O10 | 58.7 |
| C9-O10-C8 | 62.0 |

CCO[C@@H]1CC[C@@H]2CN(B(O)O)[C@@H](CN)C[C@@H]2C1:

| bond | length (Å) |
| --- | --- |
| C1-C2 | 1.510 |
| C2-O3 | 1.413 |
| O3-C4 | 1.422 |
| C4-C5 | 1.526 |
| C5-C6 | 1.521 |
| C6-C7 | 1.529 |
| C7-C8 | 1.536 |
| C8-N9 | 1.458 |
| N9-B10 | 1.428 |
| B10-O11 | 1.363 |
| B10-O12 | 1.384 |
| N9-C13 | 1.469 |
| C13-C14 | 1.535 |
| C14-N15 | 1.470 |
| C13-C16 | 1.544 |
| C16-C17 | 1.525 |
| C17-C18 | 1.531 |
| C18-C4 | 1.517 |
| C17-C7 | 1.539 |

| angle | value (degrees) |
| --- | --- |
| C1-C2-O3 | 108.0 |
| C2-O3-C4 | 114.0 |
| O3-C4-C5 | 112.6 |
| O3-C4-C18 | 107.3 |
| C5-C4-C18 | 109.7 |
| C4-C5-C6 | 110.0 |
| C5-C6-C7 | 112.6 |
| C6-C7-C8 | 109.4 |
| C6-C7-C17 | 112.9 |
| C8-C7-C17 | 108.6 |
| C7-C8-N9 | 112.6 |
| C8-N9-B10 | 118.8 |
| C8-N9-C13 | 112.9 |
| B10-N9-C13 | 127.6 |

CCO[C@@H]1CC[C@@H]2CN(B(O)O)[C@H](CN)C[C@@H]2C1:

| bond | length (Å) |
| --- | --- |
| C1-C2 | 1.516 |
| C2-O3 | 1.418 |
| O3-C4 | 1.419 |
| C4-C5 | 1.516 |
| C5-C6 | 1.526 |
| C6-C7 | 1.528 |
| C7-C8 | 1.527 |
| C8-N9 | 1.452 |
| N9-B10 | 1.413 |
| B10-O11 | 1.377 |
| B10-O12 | 1.380 |
| N9-C13 | 1.463 |
| C13-C14 | 1.534 |
| C14-N15 | 1.457 |
| C13-C16 | 1.536 |
| C16-C17 | 1.533 |
| C17-C18 | 1.531 |
| C18-C4 | 1.522 |
| C17-C7 | 1.534 |

| angle | value (degrees) |
| --- | --- |
| C1-C2-O3 | 111.8 |
| C2-O3-C4 | 113.8 |
| O3-C4-C5 | 107.9 |
| O3-C4-C18 | 111.0 |
| C5-C4-C18 | 110.1 |
| C4-C5-C6 | 110.7 |
| C5-C6-C7 | 113.5 |
| C6-C7-C8 | 112.9 |
| C6-C7-C17 | 111.5 |
| C8-C7-C17 | 110.1 |
| C7-C8-N9 | 111.2 |
| C8-N9-B10 | 124.3 |
| C8-N9-C13 | 114.2 |
| B10-N9-C13 | 121.4 |

C[C@@](C#Cc1nc(NO)n[nH]1)(CO)C/C=C\NCCCO:

| bond | length (Å) |
| --- | --- |
| C1-C2 | 1.530 |
| C2-C3 | 1.464 |
| C3#C4 | 1.209 |
| C4-C5 | 1.415 |
| C5:N6 | 1.327 |
| N6:C7 | 1.357 |
| C7-N8 | 1.391 |
| N8-O9 | 1.427 |
| C7:N10 | 1.321 |
| N10:N11 | 1.356 |
| C2-C12 | 1.540 |
| C12-O13 | 1.414 |
| C2-C14 | 1.551 |
| C14-C15 | 1.501 |
| C15=C16 | 1.348 |
| C16-N17 | 1.372 |
| N17-C18 | 1.448 |
| C18-C19 | 1.522 |
| C19-C20 | 1.519 |
| C20-O21 | 1.423 |
| N11:C5 | 1.343 |

| angle | value (degrees) |
| --- | --- |
| C1-C2-C3 | 110.0 |
| C1-C2-C12 | 110.1 |
| C1-C2-C14 | 111.4 |
| C3-C2-C12 | 107.3 |
| C3-C2-C14 | 108.3 |
| C12-C2-C14 | 109.6 |
| C2-C3-C4 | 177.9 |
| C3-C4-C5 | 176.1 |
| C4-C5-N6 | 126.4 |
| C4-C5-N11 | 124.4 |
| N6-C5-N11 | 109.2 |
| C5-N6-C7 | 103.0 |
| N6-C7-N8 | 121.1 |
| N6-C7-N10 | 115.3 |